# Conformers (calculated, isolated molecules, atoms numbered as in the SMILES, hydrogens last, ±0.1 kcal/mol)

## NS(=O)(=O)[C@]12CCCC[C@H]1CCO2

{"conformer": "1", "shape": "H14-N1-S2-O3 -175°; N1-S2-C5-C6 -59°; S2 on C5 equatorial; O13 on C5 axial; C11 on C10 equatorial", "delta_e_kcal_per_mol": 0.00}
{"conformer": "2", "shape": "H14-N1-S2-O3 137°; N1-S2-C5-C6 -54°; S2 on C5 equatorial; O13 on C5 axial; C11 on C10 equatorial", "delta_e_kcal_per_mol": 0.33}
{"conformer": "3", "shape": "H14-N1-S2-O3 17°; N1-S2-C5-C6 -61°; S2 on C5 axial; O13 on C5 equatorial; C11 on C10 axial", "delta_e_kcal_per_mol": 1.90}
{"conformer": "4", "shape": "H14-N1-S2-O3 3°; N1-S2-C5-C6 70°; S2 on C5 equatorial; O13 on C5 axial; C11 on C10 equatorial", "delta_e_kcal_per_mol": 2.14}
{"conformer": "5", "shape": "H14-N1-S2-O3 -8°; N1-S2-C5-C6 -159°; S2 on C5 equatorial; O13 on C5 axial; C11 on C10 equatorial", "delta_e_kcal_per_mol": 2.40}

## NS(=O)(=O)[C@]12CCCC[C@@H]1CCO2

{"conformer": "1", "shape": "H14-N1-S2-O3 -170°; N1-S2-C5-C6 -68°; S2 on C5 axial; O13 on C5 equatorial; C11 on C10 equatorial", "delta_e_kcal_per_mol": 0.00}
{"conformer": "2", "shape": "H14-N1-S2-O3 -105°; N1-S2-C5-C6 -62°; S2 on C5 axial; O13 on C5 equatorial; C11 on C10 equatorial", "delta_e_kcal_per_mol": 0.58}
{"conformer": "3", "shape": "H14-N1-S2-O3 -30°; N1-S2-C5-C6 -155°; S2 on C5 axial; O13 on C5 equatorial; C11 on C10 equatorial", "delta_e_kcal_per_mol": 2.36}
{"conformer": "4", "shape": "H14-N1-S2-O3 154°; N1-S2-C5-C6 -65°", "delta_e_kcal_per_mol": 4.05}

## CC(C)(C)C[C@H](C(=O)O)c1ccccc1

{"conformer": "1", "shape": "C1-C2-C5-C6 -68°; C2-C5-C6-C7 -82°; C5-C6-C7-O8 -36°; C6-C7-O9-H28 176°; C5-C6-C10-C11 -119°", "delta_e_kcal_per_mol": 0.00}
{"conformer": "2", "shape": "C1-C2-C5-C6 49°; C2-C5-C6-C7 -172°; C5-C6-C7-O8 -30°; C6-C7-O9-H28 177°; C5-C6-C10-C11 -122°", "delta_e_kcal_per_mol": 0.83}
{"conformer": "3", "shape": "C1-C2-C5-C6 58°; C2-C5-C6-C7 -76°; C5-C6-C7-O8 136°; C6-C7-O9-H28 -176°; C5-C6-C10-C11 -129°", "delta_e_kcal_per_mol": 1.29}
{"conformer": "4", "shape": "C1-C2-C5-C6 175°; C2-C5-C6-C7 -162°; C5-C6-C7-O8 129°; C6-C7-O9-H28 -178°; C5-C6-C10-C11 51°", "delta_e_kcal_per_mol": 1.78}
{"conformer": "5", "shape": "C1-C2-C5-C6 -72°; C2-C5-C6-C7 -166°; C5-C6-C7-O8 15°; C6-C7-O9-H28 9°; C5-C6-C10-C11 -122°", "delta_e_kcal_per_mol": 4.22}

## C=C(/C=C/[C@H]1CO1)CC

{"conformer": "1", "shape": "C1-C2-C3-C4 -176°; C3-C4-C5-C6 151°; C1-C2-C8-C9 -104°", "delta_e_kcal_per_mol": 0.00}
{"conformer": "2", "shape": "C1-C2-C3-C4 -180°; C3-C4-C5-C6 -69°; C1-C2-C8-C9 0°", "delta_e_kcal_per_mol": 0.45}
{"conformer": "3", "shape": "C1-C2-C3-C4 -177°; C3-C4-C5-C6 -68°; C1-C2-C8-C9 -102°", "delta_e_kcal_per_mol": 0.75}
{"conformer": "4", "shape": "C1-C2-C3-C4 -37°; C3-C4-C5-C6 -70°; C1-C2-C8-C9 116°", "delta_e_kcal_per_mol": 2.73}
{"conformer": "5", "shape": "C1-C2-C3-C4 37°; C3-C4-C5-C6 -70°; C1-C2-C8-C9 -118°", "delta_e_kcal_per_mol": 2.88}

## C=C(/C=C\[C@H]1CO1)CC

{"conformer": "1", "shape": "C1-C2-C3-C4 -43°; C3-C4-C5-C6 139°; C1-C2-C8-C9 116°", "delta_e_kcal_per_mol": 0.00}
{"conformer": "2", "shape": "C1-C2-C3-C4 -44°; C3-C4-C5-C6 140°; C1-C2-C8-C9 0°", "delta_e_kcal_per_mol": 0.24}
{"conformer": "3", "shape": "C1-C2-C3-C4 -172°; C3-C4-C5-C6 148°; C1-C2-C8-C9 -107°", "delta_e_kcal_per_mol": 1.05}
{"conformer": "4", "shape": "C1-C2-C3-C4 -179°; C3-C4-C5-C6 144°; C1-C2-C8-C9 2°", "delta_e_kcal_per_mol": 1.09}
{"conformer": "5", "shape": "C1-C2-C3-C4 174°; C3-C4-C5-C6 142°; C1-C2-C8-C9 110°", "delta_e_kcal_per_mol": 1.17}

## NNc1nnncc1CCc1cncc2ccccc12

{"conformer": "1", "shape": "H21-N1-N2-C3 -79°; N1-N2-C3-N4 13°; C7-C8-C9-C10 -90°; C8-C9-C10-C11 -64°; C9-C10-C11-C12 -87°", "delta_e_kcal_per_mol": 0.00}
{"conformer": "2", "shape": "H21-N1-N2-C3 27°; N1-N2-C3-N4 13°; C7-C8-C9-C10 104°; C8-C9-C10-C11 -57°; C9-C10-C11-C12 103°", "delta_e_kcal_per_mol": 2.06}
{"conformer": "3", "shape": "H21-N1-N2-C3 -81°; N1-N2-C3-N4 12°; C7-C8-C9-C10 -99°; C8-C9-C10-C11 61°; C9-C10-C11-C12 -104°", "delta_e_kcal_per_mol": 2.38}
{"conformer": "4", "shape": "H21-N1-N2-C3 -84°; N1-N2-C3-N4 12°; C7-C8-C9-C10 -97°; C8-C9-C10-C11 66°; C9-C10-C11-C12 -101°", "delta_e_kcal_per_mol": 2.40}
{"conformer": "5", "shape": "H21-N1-N2-C3 -31°; N1-N2-C3-N4 -12°; C7-C8-C9-C10 -5°; C8-C9-C10-C11 -177°; C9-C10-C11-C12 -102°", "delta_e_kcal_per_mol": 2.62}